Conformers of COC(N)(Cc1ccc(F)cc1)OC (computed, gas phase, atoms numbered as in the SMILES, hydrogens last, ±0.004 eV)

conformer,shape,energy above the lowest (eV)
1,C1-O2-C3-N4 170°; O2-C3-N4-H18 -40°; O2-C3-C5-C6 -64°; C3-C5-C6-C7 78°; O2-C3-O13-C14 67°,0.000
2,C1-O2-C3-N4 -172°; O2-C3-N4-H18 -42°; O2-C3-C5-C6 67°; C3-C5-C6-C7 -68°; O2-C3-O13-C14 -60°,0.030
3,C1-O2-C3-N4 57°; O2-C3-N4-H18 43°; O2-C3-C5-C6 162°; C3-C5-C6-C7 51°; O2-C3-O13-C14 -59°,0.041
4,C1-O2-C3-N4 167°; O2-C3-N4-H18 68°; O2-C3-C5-C6 -62°; C3-C5-C6-C7 78°; O2-C3-O13-C14 179°,0.044
5,C1-O2-C3-N4 20°; O2-C3-N4-H18 69°; O2-C3-C5-C6 -70°; C3-C5-C6-C7 76°; O2-C3-O13-C14 53°,0.086